# Bonds broken and formed, calculated (isolated molecules, 298.15 K, bond dissociation enthalpies in kcal/mol, from a machine-learned potential, ±0.6 kcal/mol)

C#Cc1ccc2cccc(CN)c2c1 + S → NS + C#Cc1ccc2cccc(C)c2c1; broken N-C in C#Cc1ccc2cccc(CN)c2c1 71.8, S-H in S 90.9; formed N-S in NS 66.6, C-H in C#Cc1ccc2cccc(C)c2c1 88.7; ΔH 162.7 - 155.3 = 7.4 kcal/mol

C#Cc1ccc2cccc(N)c2c1 + ClCl → NCl + C#Cc1ccc2cccc(Cl)c2c1; broken N-C in C#Cc1ccc2cccc(N)c2c1 104.3, Cl-Cl in ClCl 57.8; formed N-Cl in NCl 61.3, C-Cl in C#Cc1ccc2cccc(Cl)c2c1 97.1; ΔH 162.1 - 158.4 = 3.7 kcal/mol

C#Cc1ccc2cccc(OC)c2c1 + O → C#Cc1ccc2cccc(O)c2c1 + CO; broken C-O in C#Cc1ccc2cccc(OC)c2c1 102.8, O-H in O 118.6; formed C-O in C#Cc1ccc2cccc(O)c2c1 112.1, O-H in CO 104.7; ΔH 221.4 - 216.8 = 4.6 kcal/mol